Conformers (calculated, gas phase, atoms numbered as in the SMILES, hydrogens last, ±0.1 kcal/mol)

**COC(=O)[C@H]1CCC[C@H](SC)O1**

| conformer | shape | energy above the lowest (kcal/mol) |
| --- | --- | --- |
| 1 | C1-O2-C3-O4 0°; O2-C3-C5-C6 63°; C8-C9-S10-C11 176°; C3 on C5 equatorial; S10 on C9 axial | 0.00 |
| 2 | C1-O2-C3-O4 0°; O2-C3-C5-C6 57°; C8-C9-S10-C11 173°; C3 on C5 axial; S10 on C9 equatorial | 0.39 |
| 3 | C1-O2-C3-O4 0°; O2-C3-C5-C6 -158°; C8-C9-S10-C11 172°; C3 on C5 axial; S10 on C9 equatorial | 0.66 |
| 4 | C1-O2-C3-O4 0°; O2-C3-C5-C6 63°; C8-C9-S10-C11 -61°; C3 on C5 axial; S10 on C9 equatorial | 1.77 |
| 5 | C1-O2-C3-O4 0°; O2-C3-C5-C6 75°; C8-C9-S10-C11 74°; C3 on C5 equatorial; S10 on C9 axial | 3.66 |

**CO[C@H]1CCC[C@@H](C#N)O1**

| conformer | shape | energy above the lowest (kcal/mol) |
| --- | --- | --- |
| 1 | C1-O2-C3-C4 175°; O2 on C3 equatorial; C8 on C7 equatorial | 0.00 |
| 2 | C1-O2-C3-C4 -58°; O2 on C3 equatorial; C8 on C7 equatorial | 2.53 |
| 3 | C1-O2-C3-C4 175° | 3.07 |
| 4 | C1-O2-C3-C4 173° | 3.35 |
| 5 | C1-O2-C3-C4 90°; O2 on C3 equatorial; C8 on C7 equatorial | 4.43 |

**CO[C@H]1CCC[C@H](C(=O)O)O1**

| conformer | shape | energy above the lowest (kcal/mol) |
| --- | --- | --- |
| 1 | C1-O2-C3-C4 174°; C6-C7-C8-O9 57°; C7-C8-O10-H23 0°; O2 on C3 axial; C8 on C7 equatorial; hydrogen bond O10-H···O11 1.89 Å | 0.00 |
| 2 | C1-O2-C3-C4 175°; C6-C7-C8-O9 13°; C7-C8-O10-H23 -178°; O2 on C3 axial; C8 on C7 equatorial | 1.89 |
| 3 | C1-O2-C3-C4 174°; C6-C7-C8-O9 -112°; C7-C8-O10-H23 -179°; O2 on C3 axial; C8 on C7 equatorial | 1.95 |
| 4 | C1-O2-C3-C4 172°; C6-C7-C8-O9 -125°; C7-C8-O10-H23 178°; O2 on C3 equatorial; C8 on C7 axial | 3.11 |
| 5 | C1-O2-C3-C4 171°; C6-C7-C8-O9 28°; C7-C8-O10-H23 4°; O2 on C3 equatorial; C8 on C7 axial; hydrogen bond O10-H···O11 2.02 Å | 3.43 |

**CO[C@H]1CCC[C@@H](C(=O)O)O1**

| conformer | shape | energy above the lowest (kcal/mol) |
| --- | --- | --- |
| 1 | C1-O2-C3-C4 170°; C6-C7-C8-O9 -61°; C7-C8-O10-H23 1°; O2 on C3 equatorial; C8 on C7 equatorial; hydrogen bond O10-H···O11 1.89 Å | 0.00 |
| 2 | C1-O2-C3-C4 175°; C6-C7-C8-O9 -13°; C7-C8-O10-H23 179°; O2 on C3 equatorial; C8 on C7 equatorial | 2.08 |
| 3 | C1-O2-C3-C4 176°; C6-C7-C8-O9 118°; C7-C8-O10-H23 180°; O2 on C3 equatorial; C8 on C7 equatorial | 2.08 |
| 4 | C1-O2-C3-C4 -53°; C6-C7-C8-O9 -49°; C7-C8-O10-H23 -1°; O2 on C3 equatorial; C8 on C7 equatorial; hydrogen bond O10-H···O11 1.90 Å | 2.29 |
| 5 | C1-O2-C3-C4 86°; C6-C7-C8-O9 -57°; C7-C8-O10-H23 0°; O2 on C3 equatorial; C8 on C7 equatorial; hydrogen bond O10-H···O11 1.89 Å | 3.41 |